**Computed conformers (gas phase, atoms numbered as in the SMILES, hydrogens last, machine-learned potential, ±0.1 kcal/mol)**

C[C@@H](CC(F)(F)F)OC(=O)C[C@@H]1CO1

{"conformer": "1", "shape": "C1-C2-C3-C4 -170°; C2-C3-C4-F5 55°; C1-C2-O8-C9 82°; C2-O8-C9-O10 3°; O8-C9-C11-C12 105°", "relative_energy_kcal_per_mol": 0.00}
{"conformer": "2", "shape": "C1-C2-C3-C4 -168°; C2-C3-C4-F5 56°; C1-C2-O8-C9 86°; C2-O8-C9-O10 -1°; O8-C9-C11-C12 -178°", "relative_energy_kcal_per_mol": 0.15}
{"conformer": "3", "shape": "C1-C2-C3-C4 -172°; C2-C3-C4-F5 54°; C1-C2-O8-C9 81°; C2-O8-C9-O10 0°; O8-C9-C11-C12 23°", "relative_energy_kcal_per_mol": 0.26}
{"conformer": "4", "shape": "C1-C2-C3-C4 -65°; C2-C3-C4-F5 -170°; C1-C2-O8-C9 155°; C2-O8-C9-O10 1°; O8-C9-C11-C12 -155°", "relative_energy_kcal_per_mol": 0.29}
{"conformer": "5", "shape": "C1-C2-C3-C4 -65°; C2-C3-C4-F5 -169°; C1-C2-O8-C9 156°; C2-O8-C9-O10 2°; O8-C9-C11-C12 179°", "relative_energy_kcal_per_mol": 0.47}

C[C@@H](CC(F)(F)F)OC(=O)C[C@H]1CO1

{"conformer": "1", "shape": "C1-C2-C3-C4 -168°; C2-C3-C4-F5 177°; C1-C2-O8-C9 86°; C2-O8-C9-O10 -2°; O8-C9-C11-C12 154°", "relative_energy_kcal_per_mol": 0.00}
{"conformer": "2", "shape": "C1-C2-C3-C4 -67°; C2-C3-C4-F5 -169°; C1-C2-O8-C9 157°; C2-O8-C9-O10 -4°; O8-C9-C11-C12 -104°", "relative_energy_kcal_per_mol": 0.00}
{"conformer": "3", "shape": "C1-C2-C3-C4 -169°; C2-C3-C4-F5 -66°; C1-C2-O8-C9 86°; C2-O8-C9-O10 -3°; O8-C9-C11-C12 -90°", "relative_energy_kcal_per_mol": 0.06}
{"conformer": "4", "shape": "C1-C2-C3-C4 -169°; C2-C3-C4-F5 -65°; C1-C2-O8-C9 84°; C2-O8-C9-O10 -1°; O8-C9-C11-C12 177°", "relative_energy_kcal_per_mol": 0.14}

CC(=O)N[C@@]1(C(=O)O)C[C@](C(=O)Cl)(C(F)(F)F)CS1

{"conformer": "1", "shape": "C1-C2-N4-C5 167°; C2-N4-C5-C6 74°; N4-C5-C6-O7 130°; C5-C6-O8-H24 -2°; C9-C10-C11-O12 -18°; hydrogen bond N4-H···O12 2.20 Å; hydrogen bond O8-H···O3 1.65 Å", "relative_energy_kcal_per_mol": 0.00}
{"conformer": "2", "shape": "C1-C2-N4-C5 172°; C2-N4-C5-C6 -55°; N4-C5-C6-O7 -35°; C5-C6-O8-H24 177°; C9-C10-C11-O12 128°", "relative_energy_kcal_per_mol": 1.23}
{"conformer": "3", "shape": "C1-C2-N4-C5 169°; C2-N4-C5-C6 74°; N4-C5-C6-O7 127°; C5-C6-O8-H24 -1°; C9-C10-C11-O12 137°; hydrogen bond O8-H···O3 1.66 Å", "relative_energy_kcal_per_mol": 1.69}
{"conformer": "4", "shape": "C1-C2-N4-C5 -172°; C2-N4-C5-C6 179°; N4-C5-C6-O7 -13°; C5-C6-O8-H24 176°; C9-C10-C11-O12 129°", "relative_energy_kcal_per_mol": 2.94}
{"conformer": "5", "shape": "C1-C2-N4-C5 -175°; C2-N4-C5-C6 -68°; N4-C5-C6-O7 -121°; C5-C6-O8-H24 -9°; C9-C10-C11-O12 125°; hydrogen bond O8-H···O3 1.65 Å", "relative_energy_kcal_per_mol": 3.21}

CC(C)n1ccnc1Cl

{"conformer": "1", "shape": "C1-C2-N4-C5 -62°", "relative_energy_kcal_per_mol": 0.00}
{"conformer": "2", "shape": "C1-C2-N4-C5 116°", "relative_energy_kcal_per_mol": 1.28}